Distorted molecules, computed positions (bohr), displacements from the relaxed shape (bohr), forces (hartree/bohr, ±0.00018) and work on the way back, half of force times distance (hartree). Atoms in the order of the SMILES, hydrogens last

Clc1ccc(C2=NCCO2)cc1:

atom x y z dx dy dz Fx Fy Fz work
Cl1 4.208 -5.373 6.821 0.218 -0.034 0.082 -0.0126 0.0173 -0.0196 0.0025
C2 2.675 -3.384 4.474 0.039 0.124 0.080 0.0916 -0.1085 -0.0470 0.0068
C3 1.260 -1.554 5.135 0.300 0.049 0.079 -0.0708 0.0565 -0.0387 0.0108
C4 -0.097 -0.273 3.195 0.026 -0.137 0.032 0.0328 0.0191 0.0088 0.0007
C5 0.620 -0.591 0.733 0.139 -0.013 0.094 -0.0601 0.0275 -0.0200 0.0053
C6 -0.736 0.961 -1.334 -0.100 0.009 0.050 0.0250 -0.0118 0.0289 0.0006
N7 0.000 0.665 -3.564 0.174 -0.045 0.167 -0.0261 0.0320 -0.0545 0.0075
C8 -1.668 2.942 -5.063 -0.053 0.246 -0.048 -0.0471 -0.1802 -0.0172 0.0205
C9 -3.228 3.780 -3.109 0.112 0.002 -0.160 -0.1193 -0.0824 0.0319 0.0093
O10 -2.493 2.770 -0.829 -0.206 -0.010 -0.187 0.0465 -0.0374 0.0659 0.0108
C11 2.190 -2.577 -0.005 0.017 -0.077 -0.014 -0.0046 0.0173 0.0003 0.0007
C12 3.235 -4.004 1.793 -0.017 -0.028 -0.088 0.0174 -0.0231 0.0637 0.0026
H13 0.641 -1.129 6.873 0.128 0.147 -0.146 -0.0083 0.0101 0.0673 0.0047
H14 -1.151 1.358 3.792 0.282 0.007 0.147 -0.0113 -0.0007 -0.0045 0.0019
H15 -2.607 1.987 -6.757 0.063 0.078 -0.164 0.0182 0.0207 0.0239 0.0006
H16 -0.395 4.129 -5.350 -0.092 0.030 0.409 0.1124 0.1022 -0.0462 0.0131
H17 -3.278 5.558 -2.771 0.049 -0.269 0.055 0.0007 0.1257 0.0090 0.0166
H18 -5.310 3.167 -2.951 -0.033 0.064 0.152 0.0221 0.0087 -0.0312 0.0025
H19 2.577 -2.806 -1.932 -0.043 0.009 0.027 0.0043 -0.0058 -0.0235 0.0004
H20 4.521 -5.601 1.405 -0.040 -0.129 -0.014 -0.0106 0.0126 0.0027 0.0006

Sum of the work: 0.1186 hartree. Energy above the relaxed shape: 0.1186 hartree

FC(F)(F)c1ccc(-c2cnco2)cc1:

atom x y z dx dy dz Fx Fy Fz work
F1 -6.777 -2.119 -3.865 0.097 -0.010 -0.030 -0.0042 -0.0074 0.0163 0.0004
C2 -4.796 -0.873 -4.762 0.126 -0.075 0.019 -0.0449 0.0413 -0.0246 0.0046
F3 -5.844 1.452 -5.557 0.008 0.047 0.044 0.0180 -0.0243 0.0086 0.0003
F4 -4.210 -2.093 -6.866 -0.110 -0.022 -0.063 0.0203 0.0010 0.0016 0.0012
C5 -2.801 -0.389 -2.857 0.077 0.043 -0.001 -0.0102 -0.0075 -0.0170 0.0005
C6 -2.940 1.629 -1.244 0.027 -0.003 -0.016 -0.0176 0.0051 -0.0070 0.0002
C7 -1.148 1.874 0.588 -0.024 -0.049 -0.018 0.0129 0.0384 0.0316 0.0014
C8 0.841 0.210 0.858 0.010 0.051 0.027 0.0015 -0.0297 -0.0149 0.0010
C9 2.835 0.409 2.748 0.070 -0.088 -0.003 -0.0731 0.0882 0.0037 0.0064
C10 3.221 2.272 4.524 -0.006 0.017 -0.037 0.0014 0.0042 0.0131 0.0002
N11 5.408 1.617 5.901 0.007 0.013 0.023 -0.0132 0.0134 -0.0079 0.0000
C12 6.161 -0.402 4.837 0.034 0.065 0.014 0.0058 -0.0311 -0.0121 0.0010
O13 4.572 -1.211 2.879 -0.073 0.068 -0.032 0.0775 -0.0600 0.0147 0.0051
C14 0.843 -1.884 -0.804 -0.057 0.023 0.003 0.0401 0.0141 0.0373 0.0009
C15 -0.902 -2.119 -2.619 0.048 0.083 0.024 -0.0126 -0.0308 -0.0253 0.0019
H16 -4.481 2.953 -1.410 -0.015 -0.052 -0.006 0.0014 0.0020 0.0005 0.0001
H17 -1.230 3.560 1.812 -0.032 0.030 -0.051 -0.0005 -0.0117 -0.0056 0.0000
H18 2.135 3.981 5.025 -0.036 0.051 0.011 0.0086 -0.0169 -0.0073 0.0006
H19 7.758 -1.675 5.223 0.012 -0.068 -0.051 -0.0123 0.0129 -0.0017 0.0005
H20 2.371 -3.214 -0.597 -0.035 0.061 0.049 -0.0005 -0.0047 -0.0021 0.0002
H21 -0.902 -3.790 -3.804 -0.016 0.007 0.111 0.0016 0.0037 -0.0019 0.0001

Sum of the work: 0.0267 hartree. Energy above the relaxed shape: 0.0256 hartree

CS(=O)(=O)Cc1cccc(OS(=O)(=O)O)c1:

atom x y z dx dy dz Fx Fy Fz work
C1 4.270 1.401 -2.219 0.030 0.070 0.035 -0.0221 -0.0359 -0.0018 0.0016
S2 1.485 1.029 -4.183 -0.088 0.015 0.040 0.0640 0.0202 -0.0531 0.0037
O3 2.221 2.024 -6.722 0.079 0.017 -0.051 -0.0255 -0.0214 0.0548 0.0026
O4 0.717 -1.575 -3.948 0.001 -0.007 0.063 -0.0082 0.0018 -0.0012 0.0000
C5 -0.765 3.101 -2.827 0.003 0.060 -0.008 -0.0264 -0.0407 0.0016 0.0013
C6 -1.368 2.199 -0.239 -0.054 -0.039 -0.072 0.0213 0.0435 0.0391 0.0028
C7 -0.517 3.611 1.898 -0.103 0.031 -0.012 0.0111 -0.0032 -0.0042 0.0006
C8 -0.592 2.556 4.330 0.003 0.004 0.004 -0.0120 0.0089 -0.0287 0.0001
C9 -1.577 0.158 4.620 -0.052 0.037 -0.052 0.0119 -0.0197 0.0388 0.0017
C10 -2.381 -1.178 2.584 0.026 0.004 0.008 -0.0182 -0.0218 -0.0094 0.0003
O11 -3.192 -3.758 2.847 -0.044 -0.061 0.018 0.0139 0.0252 0.0022 0.0011
S12 -1.108 -5.726 1.813 0.025 -0.025 0.037 -0.0354 0.0085 -0.0088 0.0007
O13 -2.098 -8.088 2.465 -0.003 -0.026 -0.056 0.0030 -0.0113 0.0094 0.0001
O14 1.286 -4.807 2.458 -0.031 0.030 0.021 0.0252 0.0031 0.0090 0.0002
O15 -1.521 -5.460 -1.058 -0.060 0.046 0.086 0.0134 0.0083 -0.0242 0.0013
C16 -2.428 -0.089 0.224 0.028 0.013 0.022 -0.0169 -0.0275 -0.0219 0.0007
H17 4.805 3.315 -2.290 -0.034 0.020 -0.045 0.0072 0.0226 0.0026 0.0000
H18 5.702 0.186 -3.119 0.017 0.040 -0.012 -0.0073 0.0055 0.0037 0.0000
H19 3.786 0.685 -0.316 0.005 0.024 0.052 0.0057 0.0069 -0.0092 0.0001
H20 -0.101 4.947 -2.930 -0.063 -0.012 0.035 0.0141 0.0314 -0.0020 0.0007
H21 -2.382 2.860 -4.050 -0.004 0.026 0.040 -0.0054 0.0025 -0.0079 0.0001
H22 0.421 5.453 1.650 -0.036 0.043 0.009 -0.0078 -0.0097 -0.0010 0.0001
H23 0.048 3.611 5.914 -0.039 0.001 -0.020 0.0051 0.0054 0.0095 0.0002
H24 -1.502 -0.846 6.441 0.028 -0.063 -0.059 -0.0019 0.0094 -0.0087 0.0001
H25 -0.391 -4.207 -1.895 -0.021 0.003 -0.006 -0.0092 -0.0096 0.0090 -0.0001
H26 -3.195 -1.136 -1.355 0.017 0.018 0.017 0.0004 -0.0025 0.0024 0.0000

Sum of the work: 0.0199 hartree. Energy above the relaxed shape: 0.0200 hartree

CC#C[C@H](C=O)/C=C\P(C)C:

atom x y z dx dy dz Fx Fy Fz work
C1 3.465 -0.683 -8.844 0.058 -0.008 -0.005 -0.0216 0.0115 -0.0235 0.0006
C2 2.135 -0.722 -6.454 0.034 -0.018 -0.046 -0.0578 -0.0004 0.1234 0.0038
C3 1.097 -0.721 -4.242 0.029 0.006 0.136 0.0833 -0.0026 -0.1735 0.0106
C4 -0.238 -0.763 -2.012 0.020 -0.059 -0.058 -0.0267 0.0259 0.0738 0.0032
C5 -3.077 -1.214 -2.381 0.000 -0.004 -0.011 0.0272 -0.0059 -0.0134 -0.0001
O6 -4.729 -0.465 -1.088 -0.011 -0.032 -0.085 -0.0242 0.0186 0.0309 0.0015
C7 0.221 1.670 -0.415 0.013 -0.007 0.053 -0.0040 -0.0169 -0.0578 0.0015
C8 0.172 1.812 2.024 -0.013 0.003 -0.030 -0.0019 -0.0045 0.0538 0.0008
P9 -0.442 -0.829 4.166 -0.019 0.044 0.057 -0.0049 -0.0080 -0.0139 0.0005
C10 1.623 0.013 6.739 -0.059 0.035 0.005 0.0368 -0.0218 -0.0005 0.0015
C11 -3.474 0.171 5.519 -0.024 0.002 0.066 -0.0012 0.0152 -0.0454 0.0015
H12 2.088 -0.866 -10.458 0.019 0.004 -0.070 0.0127 -0.0002 0.0164 0.0005
H13 4.790 -2.210 -8.985 0.032 0.012 -0.029 0.0090 -0.0053 -0.0006 -0.0001
H14 4.379 1.151 -9.113 -0.049 0.058 -0.027 0.0033 -0.0050 0.0011 0.0002
H15 0.382 -2.299 -0.790 0.021 0.027 0.027 -0.0003 -0.0078 0.0016 0.0001
H16 -3.523 -2.365 -3.968 -0.022 0.062 0.040 -0.0013 -0.0166 -0.0236 0.0010
H17 0.544 3.336 -1.538 0.032 -0.029 0.046 0.0012 0.0041 -0.0034 0.0001
H18 0.506 3.621 2.915 0.015 -0.023 -0.012 0.0004 0.0049 0.0005 0.0001
H19 1.327 -1.262 8.342 0.023 0.002 0.009 -0.0036 0.0023 -0.0022 0.0000
H20 1.314 1.914 7.335 -0.096 -0.019 0.004 0.0025 0.0157 0.0056 0.0003
H21 3.676 -0.333 6.169 0.033 -0.044 0.002 -0.0268 0.0101 0.0061 0.0007
H22 -3.958 -1.162 6.907 0.043 -0.030 -0.046 -0.0100 -0.0143 0.0213 0.0005
H23 -3.347 2.097 6.236 -0.019 0.022 0.011 -0.0034 -0.0011 0.0030 0.0000
H24 -4.859 0.086 3.900 0.016 -0.034 -0.073 0.0114 0.0021 0.0201 0.0007

Sum of the work: 0.0293 hartree. Energy above the relaxed shape: 0.0297 hartree